**Dissociation curves (calculated, gas phase, molecules kept rigid in the shapes that they have in contact, zero with the same shapes far apart, machine-learned potential, ±0.4 kJ/mol)**

Fc1ccccc1 and O=S=O, C···S

distance (Å): interaction energy (kJ/mol)
- 2.93: -9.3
- 3.13: -15.2
- 3.33: -16.5
- 3.53: -15.7
- 3.73: -13.9
- 4.03: -10.9
- 4.33: -8.4
- 4.83: -5.3
- 5.33: -3.3
- 6.33: -1.7
- 7.33: -0.9
- 9.33: -0.3

CC1=C[C@@H]1C=O and CC=O, C···C

- 2.87: -13.9
- 3.07: -21.8
- 3.27: -23.6
- 3.47: -22.5
- 3.67: -20.2
- 3.97: -16.3
- 4.27: -12.9
- 4.77: -8.7
- 5.27: -6.0
- 6.27: -3.1
- 7.27: -1.9
- 9.27: -0.9

CC(=N)OCBr and CNC, H···N

- 1.74: -11.3
- 1.94: -21.8
- 2.14: -24.1
- 2.34: -22.8
- 2.54: -20.2
- 2.84: -15.8
- 3.14: -12.1
- 3.64: -7.7
- 4.14: -5.0
- 5.14: -2.4
- 6.14: -1.3
- 8.14: -0.5